Calculated electron affinities of radicals (gas phase, 298.15 K, ±0.02 eV):

radical,anion,electron affinity (eV)
C#C[C]1CC(C(F)(F)F)OC1=O,C#C[C-]1CC(C(F)(F)F)OC1=O,2.469
C#CC1C[C](C(F)(F)F)C(=O)O1,C#CC1C[C-](C(F)(F)F)C(=O)O1,2.889
[C]#CC1CC(C(F)(F)F)OC1=O,[C-]#CC1CC(C(F)(F)F)OC1=O,3.684
[C]#CC1CC(C(F)(F)F)C(=O)O1,[C-]#CC1CC(C(F)(F)F)C(=O)O1,3.845